**Conformers of CC(C)Nc1cc(C(C)C)c(C(=O)O)c(F)n1, calculated (gas phase, atoms numbered as in the SMILES, hydrogens last, from a machine-learned potential, ±0.1 kcal/mol)**

| conformer | shape | relative energy (kcal/mol) |
| --- | --- | --- |
| 1 | C1-C2-N4-C5 -161°; C2-N4-C5-C6 -171°; C6-C7-C8-C9 36°; C7-C11-C12-O13 -34°; C11-C12-O14-H34 178° | 0.00 |
| 2 | C1-C2-N4-C5 75°; C2-N4-C5-C6 -173°; C6-C7-C8-C9 -90°; C7-C11-C12-O13 -19°; C11-C12-O14-H34 6° | 1.45 |
| 3 | C1-C2-N4-C5 169°; C2-N4-C5-C6 -16°; C6-C7-C8-C9 78°; C7-C11-C12-O13 -132°; C11-C12-O14-H34 180° | 1.63 |
| 4 | C1-C2-N4-C5 -163°; C2-N4-C5-C6 -171°; C6-C7-C8-C9 -109°; C7-C11-C12-O13 -133°; C11-C12-O14-H34 -180° | 1.64 |
| 5 | C1-C2-N4-C5 -160°; C2-N4-C5-C6 -175°; C6-C7-C8-C9 -18°; C7-C11-C12-O13 -16°; C11-C12-O14-H34 6° | 1.65 |